**Bond strengths (calculated, gas phase, 298.15 K, some bonds left out, ±2 kJ/mol)**

CCc1oc(C=O)cc1C(C)C:

bond,radicals formed,bond dissociation enthalpy (kJ/mol)
C-C,[CH3] + [CH2]c1oc(C=O)cc1C(C)C,305.2
C-C,[CH2]C + CC(C)c1[c]oc(C=O)c1,468.9
C-C,CCc1o[c]cc1C(C)C + [CH]=O,447.1
C-C,CCc1[c]cc(C=O)o1 + C[CH]C,453.5
C-C,C[CH]c1cc(C=O)oc1CC + [CH3],328.1
C-H,[CH2]Cc1oc(C=O)cc1C(C)C + [H],428.2
C-H,C[CH]c1oc(C=O)cc1C(C)C + [H],343.0
C-H,CCc1oc([C]=O)cc1C(C)C + [H],380.5
C-H,CCc1oc(C=O)[c]c1C(C)C + [H],501.0
C-H,CCc1oc(C=O)cc1[C](C)C + [H],373.3
C-H,[CH2]C(C)c1cc(C=O)oc1CC + [H],426.6

NCCC#CC[N+](=O)[O-]:

bond,radicals formed,bond dissociation enthalpy (kJ/mol)
C-N,[NH2] + [CH2]CC#CC[N+](=O)[O-],370.8
C-C,[CH2]N + [CH2]C#CC[N+](=O)[O-],309.6
C-C,[CH2]CN + [C]#CC[N+](=O)[O-],541.0
C-C,[C]#CCCN + [CH2][N+](=O)[O-],508.7
N-H,[NH]CCC#CC[N+](=O)[O-] + [H],424.9
C-H,N[CH]CC#CC[N+](=O)[O-] + [H],385.2
C-H,NC[CH]C#CC[N+](=O)[O-] + [H],379.8
C-H,NCCC#C[CH][N+](=O)[O-] + [H],361.7
C-N,[CH2]C#CCCN + O=[N+][O-],196.3

C#Cc1ccc2ccc(OC)cc2n1:

bond,radicals formed,bond dissociation enthalpy (kJ/mol)
C-C,[C]#C + COc1ccc2cc[c]nc2c1,553.0
C-O,C#Cc1ccc2cc[c]cc2n1 + C[O],433.1
C-O,C#Cc1ccc2ccc([O])cc2n1 + [CH3],277.8
C-H,[C]#Cc1ccc2ccc(OC)cc2n1 + [H],553.4
C-H,C#Cc1[c]cc2ccc(OC)cc2n1 + [H],477.9
C-H,C#Cc1c[c]c2ccc(OC)cc2n1 + [H],471.1
C-H,C#Cc1ccc2[c]cc(OC)cc2n1 + [H],473.0
C-H,C#Cc1ccc2c[c]c(OC)cc2n1 + [H],480.0
C-H,C#Cc1ccc2ccc(O[CH2])cc2n1 + [H],411.7
C-H,C#Cc1ccc2ccc(OC)[c]c2n1 + [H],483.1

CS(=O)CC1CO1:

bond,radicals formed,bond dissociation enthalpy (kJ/mol)
C-S,[CH3] + O=[S]CC1CO1,231.4
C-S,C[S]=O + [CH2]C1CO1,216.9
C-C,[CH2]S(C)=O + [CH]1CO1,402.0
C-H,[CH2]S(=O)CC1CO1 + [H],426.2
C-H,CS(=O)[CH]C1CO1 + [H],409.4
C-H,CS(=O)C[C]1CO1 + [H],423.5
C-H,CS(=O)CC1[CH]O1 + [H],434.4

CPOC(C)=O:

bond,radicals formed,bond dissociation enthalpy (kJ/mol)
C-P,[CH3] + CC(=O)O[PH],308.1
O-P,C[PH] + CC([O])=O,354.6
C-O,CP[O] + C[C]=O,293.6
C-C,CPO[C]=O + [CH3],392.9
C-H,[CH2]POC(C)=O + [H],415.1
P-H,C[P]OC(C)=O + [H],332.8
C-H,[CH2]C(=O)OPC + [H],411.2

C#CCC(N=O)c1cccs1:

bond,radicals formed,bond dissociation enthalpy (kJ/mol)
C-C,C#C[CH2] + O=N[CH]c1cccs1,190.0
C-N,C#CC[CH]c1cccs1 + [N]=O,103.8
C-C,C#CC[CH]N=O + [c]1cccs1,323.2
C-H,[C]#CCC(N=O)c1cccs1 + [H],559.3
C-H,C#C[CH]C(N=O)c1cccs1 + [H],369.2
C-H,C#CC[C](N=O)c1cccs1 + [H],282.2
C-H,C#CCC(N=O)c1[c]ccs1 + [H],484.9
C-H,C#CCC(N=O)c1c[c]cs1 + [H],484.5
C-H,C#CCC(N=O)c1cc[c]s1 + [H],493.0

COC(=O)c1csc(O)n1:

bond,radicals formed,bond dissociation enthalpy (kJ/mol)
C-O,[CH3] + [O]C(=O)c1csc(O)n1,368.5
C-O,C[O] + O=[C]c1csc(O)n1,420.4
C-C,CO[C]=O + Oc1n[c]cs1,452.4
C-O,COC(=O)c1cs[c]n1 + [OH],475.5
C-H,[CH2]OC(=O)c1csc(O)n1 + [H],414.8
C-H,COC(=O)c1[c]sc(O)n1 + [H],501.7
O-H,COC(=O)c1csc([O])n1 + [H],343.4

CCC(=O)c1cccc(N(C)C)c1:

bond,radicals formed,bond dissociation enthalpy (kJ/mol)
C-C,[CH3] + [CH2]C(=O)c1cccc(N(C)C)c1,353.9
C-C,[CH2]C + CN(C)c1cccc([C]=O)c1,351.4
C-C,CC[C]=O + CN(C)c1c[c]ccc1,410.8
C-N,CCC(=O)c1c[c]ccc1 + C[N]C,398.1
C-N,CCC(=O)c1cccc([N]C)c1 + [CH3],294.6
C-H,[CH2]CC(=O)c1cccc(N(C)C)c1 + [H],425.2
C-H,C[CH]C(=O)c1cccc(N(C)C)c1 + [H],383.0
C-H,CCC(=O)c1[c]ccc(N(C)C)c1 + [H],472.0
C-H,CCC(=O)c1c[c]cc(N(C)C)c1 + [H],470.0
C-H,CCC(=O)c1cc[c]c(N(C)C)c1 + [H],465.7
C-H,[CH2]N(C)c1cccc(C(=O)CC)c1 + [H],376.9
C-H,CCC(=O)c1[c]c(N(C)C)ccc1 + [H],463.5